Conformers (calculated, gas phase, atoms numbered as in the SMILES, hydrogens last, from a machine-learned potential, ±0.1 kcal/mol)

**CC(C)(C)/C=C/O[Si](C)(C)C**

conformer  shape                                                    energy above the lowest (kcal/mol)
1          C1-C2-C5-C6 122°; C5-C6-O7-Si8 5°; C6-O7-Si8-C9 178°     0.00
2          C1-C2-C5-C6 0°; C5-C6-O7-Si8 -179°; C6-O7-Si8-C9 180°    0.07
3          C1-C2-C5-C6 -121°; C5-C6-O7-Si8 156°; C6-O7-Si8-C9 174°  0.11

**CC(C)(C)/C=C\O[Si](C)(C)C**

conformer  shape                                                     energy above the lowest (kcal/mol)
1          C1-C2-C5-C6 180°; C5-C6-O7-Si8 180°; C6-O7-Si8-C9 60°     0.00
2          C1-C2-C5-C6 62°; C5-C6-O7-Si8 167°; C6-O7-Si8-C9 -178°    0.02
3          C1-C2-C5-C6 -179°; C5-C6-O7-Si8 -150°; C6-O7-Si8-C9 -42°  0.09
4          C1-C2-C5-C6 0°; C5-C6-O7-Si8 -179°; C6-O7-Si8-C9 180°     0.99
5          C1-C2-C5-C6 133°; C5-C6-O7-Si8 137°; C6-O7-Si8-C9 60°     1.13

**CC(=O)O/N=C/CC(=O)O**

conformer  shape                                                                                         energy above the lowest (kcal/mol)
1          C1-C2-O4-N5 -180°; C2-O4-N5-C6 179°; N5-C6-C7-C8 127°; C6-C7-C8-O9 6°; C7-C8-O10-H17 -179°    0.00
2          C1-C2-O4-N5 -1°; C2-O4-N5-C6 178°; N5-C6-C7-C8 126°; C6-C7-C8-O9 5°; C7-C8-O10-H17 -180°      0.28
3          C1-C2-O4-N5 179°; C2-O4-N5-C6 178°; N5-C6-C7-C8 -121°; C6-C7-C8-O9 142°; C7-C8-O10-H17 -179°  1.02

**CC(=O)O/N=C\CC(=O)O**

conformer  shape                                                                                           energy above the lowest (kcal/mol)
1          C1-C2-O4-N5 -1°; C2-O4-N5-C6 180°; N5-C6-C7-C8 178°; C6-C7-C8-O9 0°; C7-C8-O10-H17 -180°        0.00
2          C1-C2-O4-N5 -179°; C2-O4-N5-C6 -178°; N5-C6-C7-C8 180°; C6-C7-C8-O9 0°; C7-C8-O10-H17 180°      0.99
3          C1-C2-O4-N5 176°; C2-O4-N5-C6 177°; N5-C6-C7-C8 -178°; C6-C7-C8-O9 -2°; C7-C8-O10-H17 180°      1.02
4          C1-C2-O4-N5 1°; C2-O4-N5-C6 180°; N5-C6-C7-C8 178°; C6-C7-C8-O9 -141°; C7-C8-O10-H17 178°       1.80
5          C1-C2-O4-N5 -179°; C2-O4-N5-C6 -177°; N5-C6-C7-C8 -100°; C6-C7-C8-O9 132°; C7-C8-O10-H17 -180°  2.76